Computed conformers of O=C(N[C@@]12OCCC[C@@H]1CSCS2)c1cnccc1/C=N/O (gas phase, atoms numbered as in the SMILES, hydrogens last, machine-learned potential, ±0.4 kJ/mol)

conformer  shape                                                                                                                                                                                                                                                  energy above the lowest (kJ/mol)
1          O1-C2-N3-C4 10°; C2-N3-C4-O5 -164°; O1-C2-C14-C15 134°; C18-C19-C20-N21 1°; C20-N21-O22-H39 180°; N3 on C4 axial; S13 on C4 equatorial; C10 on C9 axial; N3 on C4 equatorial; O5 on C4 axial; C8 on C9 equatorial                                      0.00
2          O1-C2-N3-C4 9°; C2-N3-C4-O5 178°; O1-C2-C14-C15 137°; C18-C19-C20-N21 -5°; C20-N21-O22-H39 179°                                                                                                                                                        5.84
3          O1-C2-N3-C4 -19°; C2-N3-C4-O5 -57°; O1-C2-C14-C15 -37°; C18-C19-C20-N21 -142°; C20-N21-O22-H39 171°; hydrogen bond N3-H···N21 1.83 Å                                                                                                                   8.74
4          O1-C2-N3-C4 16°; C2-N3-C4-O5 177°; O1-C2-C14-C15 57°; C18-C19-C20-N21 18°; C20-N21-O22-H39 -179°                                                                                                                                                       10.66
5          O1-C2-N3-C4 7°; C2-N3-C4-O5 -154°; O1-C2-C14-C15 -25°; C18-C19-C20-N21 -138°; C20-N21-O22-H39 -180°; N3 on C4 axial; S13 on C4 equatorial; C10 on C9 axial; N3 on C4 equatorial; O5 on C4 axial; C8 on C9 equatorial; hydrogen bond N3-H···N21 1.88 Å  10.95